# Calculated isomers (isolated molecules, 298.15 K)

## C10H15NO4S2 (±0.03 eV)

| isomer | ΔH relative to the lowest isomer listed (eV) |
| --- | --- |
| CN(C)c1cc(S(C)(=O)=O)cc(S(C)(=O)=O)c1 | 0.630 |
| CCc1cccc(S(=O)(=O)NCS(C)(=O)=O)c1 | 0.137 |
| CS(=O)(=O)CNS(=O)(=O)CCc1ccccc1 | 0.000 |
| CS(=O)(=O)CS(=O)(=O)NCCc1ccccc1 | 0.111 |
| CCCNS(=O)(=O)c1cccc(S(C)(=O)=O)c1 | 0.229 |

## C16H26N2OS (±0.013 eV)

| isomer | ΔH relative to the lowest isomer listed (eV) |
| --- | --- |
| CNc1ccccc1CC[C@H]1CCCCN1C[C@@H](O)S | 0.176 |
| CNc1ccccc1CC[C@H]1CCCCN1C[C@H](O)S | 0.000 |

## C15H11N5O2 (±0.04 eV)

| isomer | ΔH relative to the lowest isomer listed (eV) |
| --- | --- |
| COC(=O)c1ccc(/N=N/c2ccccn2)c2ccnnc12 | 2.587 |
| NC(=O)c1ccc2nc(NC(=O)c3ccccc3)nnc2c1 | 0.000 |
| COC(=O)c1ccnnc1/N=C/c1ccc2ncccc2n1 | 1.519 |
| Cc1cnc2cc(/N=N/c3ccccn3)nc(C(=O)O)c2c1 | 0.828 |